# Tautomeric equilibria (calculated, gas phase, 298.15 K, ±0.5 kcal/mol)

{"tautomer_a": "O=Cc1cccc2cc(-c3ccccc3)[nH]c12", "tautomer_b": "OC=c1cccc2c1=NC(c1ccccc1)=C2", "delta_h_a_to_b_kcal_per_mol": 21.5, "delta_g_a_to_b_kcal_per_mol": 21.9}
{"tautomer_a": "O=Cc1cccc2cc(-c3ccccc3)[nH]c12", "tautomer_b": "O=CC1C=CC=C2C=C(c3ccccc3)N=C21", "delta_h_a_to_b_kcal_per_mol": 41.8, "delta_g_a_to_b_kcal_per_mol": 40.8}
{"tautomer_a": "CCC1CN(C(N)=O)CCO1", "tautomer_b": "CCC1CN(C(=N)O)CCO1", "delta_h_a_to_b_kcal_per_mol": 14.6, "delta_g_a_to_b_kcal_per_mol": 14.9}
{"tautomer_a": "COC(=O)NC(=O)Nc1cccs1", "tautomer_b": "COC(O)=NC(=O)N=C1CC=CS1", "delta_h_a_to_b_kcal_per_mol": 30.3, "delta_g_a_to_b_kcal_per_mol": 30.1}
{"tautomer_a": "COC(=O)NC(=O)Nc1cccs1", "tautomer_b": "COC(=O)N=C(O)Nc1cccs1", "delta_h_a_to_b_kcal_per_mol": 11.9, "delta_g_a_to_b_kcal_per_mol": 12.4}
{"tautomer_a": "COC(=O)NC(=O)Nc1cccs1", "tautomer_b": "COC(=O)NC(=O)N=C1CC=CS1", "delta_h_a_to_b_kcal_per_mol": 19.7, "delta_g_a_to_b_kcal_per_mol": 19.2}
{"tautomer_a": "COC(=O)NC(=O)Nc1cccs1", "tautomer_b": "COC(O)=NC(O)=Nc1cccs1", "delta_h_a_to_b_kcal_per_mol": 23.8, "delta_g_a_to_b_kcal_per_mol": 24.6}
{"tautomer_a": "CC(=O)OC1CCN(F)CC1", "tautomer_b": "C=C(O)OC1CCN(F)CC1", "delta_h_a_to_b_kcal_per_mol": 26.9, "delta_g_a_to_b_kcal_per_mol": 27.5}
{"tautomer_a": "CC(C)c1ncccc1O", "tautomer_b": "C=C(C)C1=C(O)CC=CN1", "delta_h_a_to_b_kcal_per_mol": 30.6, "delta_g_a_to_b_kcal_per_mol": 30.1}
{"tautomer_a": "CC(C)c1ncccc1O", "tautomer_b": "CC(C)=C1NC=CC=C1O", "delta_h_a_to_b_kcal_per_mol": 25.0, "delta_g_a_to_b_kcal_per_mol": 24.0}
{"tautomer_a": "CC(C)c1ncccc1O", "tautomer_b": "CC(C)C1=NC=CCC1=O", "delta_h_a_to_b_kcal_per_mol": 19.4, "delta_g_a_to_b_kcal_per_mol": 18.6}
{"tautomer_a": "CC(C)c1ncccc1O", "tautomer_b": "CC(C)=C1NC=CCC1=O", "delta_h_a_to_b_kcal_per_mol": 21.3, "delta_g_a_to_b_kcal_per_mol": 19.4}
{"tautomer_a": "CC(=O)CCCCCF", "tautomer_b": "C=C(O)CCCCCF", "delta_h_a_to_b_kcal_per_mol": 12.2, "delta_g_a_to_b_kcal_per_mol": 12.7}
{"tautomer_a": "CC(=O)CCCCCF", "tautomer_b": "CC(O)=CCCCCF", "delta_h_a_to_b_kcal_per_mol": 9.0, "delta_g_a_to_b_kcal_per_mol": 10.6}
{"tautomer_a": "COC(=O)CC(CCO)(OC)OC", "tautomer_b": "COC(O)=CC(CCO)(OC)OC", "delta_h_a_to_b_kcal_per_mol": 23.6, "delta_g_a_to_b_kcal_per_mol": 22.1}
{"tautomer_a": "CC(CN(C)C)C1CCC(C=O)C1", "tautomer_b": "CC(CN(C)C)C1CCC(=CO)C1", "delta_h_a_to_b_kcal_per_mol": 8.2, "delta_g_a_to_b_kcal_per_mol": 7.9}